Reaction thermochemistry, computed (isolated molecules, 298.15 K, ±0.8 kcal/mol)

reaction: type; ΔH (kcal/mol); Gibbs energy of reaction (kcal/mol)
CC(=O)C1NCC2NCNCC2S1 + methane (C) → CC1NCC2NCNCC2S1 + acetaldehyde (CC=O): exchange of groups with methane; 8.0; 6.4
CC(=O)C1NCC2NCNCC2S1 + hydrogen ([H][H]) → CC(O)C1NCC2NCNCC2S1: hydrogenation of the C=O bond; -15.4; -6.1
CC(=O)C1NCC2NCNCC2S1 + water (O) → CC(O)(O)C1NCC2NCNCC2S1: hydration of the carbonyl group; -6.5; 5.8
CC(=O)C1NCC2NCNCC2S1 + chlorine (ClCl) → CC(=O)C1(Cl)NCC2NCNCC2S1 + hydrogen chloride (Cl): chlorination of a saturated carbon; -29.4; -28.2
CC(=O)C1NCC2NCNCC2S1 + methane (C) → ethane (CC) + O=CC1NCC2NCNCC2S1: exchange of groups with methane; 13.3; 12.8
CC(=O)C1NCC2NCNCC2S1 + methylamine (CN) → CN=C(C)C1NCC2NCNCC2S1 + water (O): imine formation with methylamine; -1.4; -0.2
CC(=O)C1NCC2NCNCC2S1 + hydroxylamine (NO) → CC(=NO)C1NCC2NCNCC2S1 + water (O): oxime formation; -10.6; -8.9
CC(=O)C1NCC2NCNCC2S1 + hydrogen cyanide (C#N) → CC(O)(C#N)C1NCC2NCNCC2S1: addition of hydrogen cyanide to the carbonyl group; -11.5; 0.6
CC(=O)C1NCCC2CCCCCC21 + methane (C) → ethane (CC) + O=CC1NCCC2CCCCCC21: exchange of groups with methane; 10.1; 9.1
CC(=O)C1NCCC2CCCCCC21 + chlorine (ClCl) → CC(=O)C1NCCC2CCC(Cl)CCC21 + hydrogen chloride (Cl): chlorination of a saturated carbon; -31.0; -31.1
CC(=O)C1NCCC2CCCCCC21 + hydrogen cyanide (C#N) → CC(O)(C#N)C1NCCC2CCCCCC21: addition of hydrogen cyanide to the carbonyl group; -10.4; 1.5
CC(=O)C1NCCC2CCCCCC21 + hydrogen ([H][H]) → CC(O)C1NCCC2CCCCCC21: hydrogenation of the C=O bond; -14.6; -5.5
CC(=O)C1NCCC2CCCCCC21 + hydroxylamine (NO) → CC(=NO)C1NCCC2CCCCCC21 + water (O): oxime formation; -8.4; -7.2
CC(=O)C1NCCC2CCCCCC21 + chlorine (ClCl) → CC(=O)C1NC(Cl)CC2CCCCCC21 + hydrogen chloride (Cl): chlorination of a saturated carbon; -31.7; -32.0
CC(=O)C1NCCC2CCCCCC21 + methane (C) → CC1NCCC2CCCCCC21 + acetaldehyde (CC=O): exchange of groups with methane; 10.9; 8.5
CC(=O)C1OC1C(=O)Nc1ccccc1 + hydroxylamine (NO) → CC(=NO)C1OC1C(=O)Nc1ccccc1 + water (O): oxime formation; -11.3; -9.2
CC(=O)C1OC1C(=O)Nc1ccccc1 + methylamine (CN) → CN=C(C)C1OC1C(=O)Nc1ccccc1 + water (O): imine formation with methylamine; -1.0; 0.5
CC(=O)C1OC1C(=O)Nc1ccccc1 + chlorine (ClCl) → CC(=O)C1OC1(Cl)C(=O)Nc1ccccc1 + hydrogen chloride (Cl): chlorination of a saturated carbon; -26.1; -25.2
CC(=O)C1OC1C(=O)Nc1ccccc1 + water (O) → CC(=O)C(O)C(O)C(=O)Nc1ccccc1: opening of the epoxide with water; -27.9; -15.7
CC(=O)C1OC1C(=O)Nc1ccccc1 + chlorine (ClCl) → O=C(CCl)C1OC1C(=O)Nc1ccccc1 + hydrogen chloride (Cl): chlorination of a saturated carbon; -23.1; -21.9
CC(=O)C1OC1C(=O)Nc1ccccc1 + water (O) → CC(O)(O)C1OC1C(=O)Nc1ccccc1: hydration of the carbonyl group; -8.5; 3.8
CC(=O)C1OC1C(=O)Nc1ccccc1 + hydrogen ([H][H]) → CC(O)C1OC1C(=O)Nc1ccccc1: hydrogenation of the C=O bond; -17.7; -8.3
CC(=O)C1OC1C(=O)Nc1ccccc1 + chlorine (ClCl) → CC(=O)C1OC1C(=O)Nc1cccc(Cl)c1 + hydrogen chloride (Cl): chlorination of the aromatic ring; -27.8; -27.1
CC(=O)C1OC1N(C)CN + water (O) → CC(=O)C(O)C(O)N(C)CN: opening of the epoxide with water; -23.2; -11.5
CC(=O)C1OC1N(C)CN + water (O) → CN(CN)C1OC1C(C)(O)O: hydration of the carbonyl group; -7.9; 4.2
CC(=O)C1OC1N(C)CN + methanol (CO) → COC(C)(O)C1OC1N(C)CN: addition of methanol to the carbonyl group; -9.6; 4.1
CC(=O)C1OC1N(C)CN + chlorine (ClCl) → CC(=O)C1(Cl)OC1N(C)CN + hydrogen chloride (Cl): chlorination of a saturated carbon; -27.2; -26.6
CC(=O)C1OC1N(C)CN + hydroxylamine (NO) → CC(=NO)C1OC1N(C)CN + water (O): oxime formation; -9.9; -7.9
CC(=O)C1OC1N(C)CN + hydrogen cyanide (C#N) → CN(CN)C1OC1C(C)(O)C#N: addition of hydrogen cyanide to the carbonyl group; -12.2; 0.6
CC(=O)C1OC1N(C)CN + methylamine (CN) → CN=C(C)C1OC1N(C)CN + water (O): imine formation with methylamine; 0.8; 1.9
CC(=O)C1OC1N(C)CN + hydrogen ([H][H]) → CC(O)C1OC1N(C)CN: hydrogenation of the C=O bond; -15.0; -6.1